# Vibrations (computed, isolated molecules, harmonic)

## OCc1cc(F)cc2c1[C@@](F)(CO)CC2, C11H12F2O2

Vibrational wavenumbers, cm⁻¹: 58, 103, 105, 136, 170, 192, 214, 234, 269, 290, 298, 339, 360, 405, 424, 480, 496, 518, 538, 600, 613, 624, 656, 680, 697, 780, 838, 877, 894, 917, 957, 970, 993, 1006, 1025, 1062, 1071, 1092, 1118, 1122, 1156, 1188, 1197, 1220, 1243, 1262, 1309, 1315, 1322, 1345, 1367, 1391, 1400, 1425, 1446, 1472, 1488, 1496, 1504, 1515, 1523, 1650, 1657, 3033, 3041, 3063, 3067, 3102, 3112, 3114, 3122, 3203, 3207, 3759, 3825
Zero-point energy: 5.875 eV
Entropy at 298.15 K (vibrations below 60 cm^-1 counted as 60): 469.3 J/(mol K)
Rotational constants (GHz): 0.836, 0.534, 0.372

## OCc1cc(O)c2nsc(C(F)(F)F)c2c1Cl, C9H5ClF3NO2S

Vibrational wavenumbers, cm⁻¹: 47, 65, 78, 82, 121, 140, 191, 204, 216, 262, 275, 292, 308, 347, 362, 380, 403, 437, 490, 498, 511, 547, 568, 583, 618, 644, 664, 710, 733, 787, 818, 882, 905, 940, 974, 1032, 1056, 1088, 1149, 1183, 1204, 1207, 1238, 1253, 1302, 1341, 1378, 1402, 1429, 1432, 1480, 1512, 1546, 1583, 1682, 3042, 3123, 3202, 3756, 3819
Zero-point energy: 3.690 eV
Entropy at 298.15 K (vibrations below 60 cm^-1 counted as 60): 514.0 J/(mol K)
Rotational constants (GHz): 0.515, 0.356, 0.222

## OCc1cc2ccccc2cc1COC(F)(F)F, C13H11F3O2

Vibrational wavenumbers, cm⁻¹: 13, 30, 54, 74, 102, 131, 148, 182, 201, 262, 286, 297, 341, 364, 406, 439, 444, 465, 488, 491, 546, 571, 616, 626, 632, 663, 726, 738, 763, 774, 788, 832, 863, 892, 912, 920, 927, 976, 986, 999, 1031, 1040, 1053, 1056, 1124, 1163, 1178, 1189, 1198, 1207, 1255, 1265, 1269, 1289, 1291, 1309, 1353, 1378, 1396, 1420, 1426, 1439, 1489, 1509, 1522, 1531, 1546, 1623, 1649, 1687, 3039, 3076, 3119, 3138, 3160, 3167, 3176, 3180, 3195, 3208, 3830
Zero-point energy: 5.960 eV
Entropy at 298.15 K (vibrations below 60 cm^-1 counted as 60): 521.3 J/(mol K)
Rotational constants (GHz): 0.858, 0.209, 0.181

## OCc1cc2nc(NO)ncc2nc1NO, C8H9N5O3

Vibrational wavenumbers, cm⁻¹: 55, 78, 121, 146, 157, 179, 196, 224, 234, 282, 333, 356, 364, 378, 394, 419, 436, 473, 494, 538, 553, 577, 605, 654, 678, 718, 743, 769, 803, 817, 864, 928, 965, 978, 983, 1018, 1053, 1070, 1080, 1183, 1198, 1217, 1273, 1290, 1303, 1362, 1381, 1396, 1416, 1434, 1442, 1469, 1499, 1505, 1523, 1569, 1570, 1611, 1642, 1679, 3049, 3110, 3176, 3188, 3537, 3580, 3584, 3613, 3832
Zero-point energy: 5.105 eV
Entropy at 298.15 K (vibrations below 60 cm^-1 counted as 60): 482.2 J/(mol K)
Rotational constants (GHz): 1.152, 0.299, 0.241

## OCc1ccc(C(F)(F)F)c2c1CCC2, C11H11F3O

Vibrational wavenumbers, cm⁻¹: 41, 60, 85, 126, 146, 153, 192, 233, 241, 289, 305, 337, 365, 447, 490, 506, 531, 546, 568, 600, 626, 676, 706, 750, 775, 849, 868, 882, 924, 935, 950, 975, 1025, 1031, 1054, 1062, 1128, 1160, 1172, 1191, 1198, 1204, 1209, 1241, 1254, 1282, 1313, 1326, 1347, 1357, 1365, 1368, 1423, 1459, 1488, 1492, 1510, 1518, 1538, 1640, 1656, 3023, 3031, 3040, 3058, 3099, 3111, 3115, 3123, 3179, 3218, 3834
Zero-point energy: 5.518 eV
Entropy at 298.15 K (vibrations below 60 cm^-1 counted as 60): 476.5 J/(mol K)
Rotational constants (GHz): 1.056, 0.415, 0.325

## OCc1ccc([C@@H](O)c2ccccc2)c(Cc2ccnnc2)c1, C19H18N2O2

Vibrational wavenumbers, cm⁻¹: 23, 28, 43, 48, 64, 68, 75, 103, 160, 182, 189, 202, 231, 253, 271, 280, 310, 326, 348, 366, 378, 379, 409, 450, 458, 497, 536, 568, 574, 594, 626, 641, 664, 680, 712, 754, 758, 769, 786, 811, 832, 843, 848, 861, 877, 911, 935, 938, 952, 963, 989, 990, 996, 1001, 1006, 1009, 1018, 1047, 1069, 1070, 1078, 1102, 1118, 1128, 1175, 1182, 1187, 1196, 1203, 1209, 1210, 1221, 1236, 1241, 1271, 1304, 1316, 1319, 1321, 1335, 1349, 1369, 1378, 1406, 1413, 1420, 1458, 1480, 1483, 1489, 1514, 1529, 1539, 1598, 1622, 1633, 1634, 1650, 1663, 3002, 3022, 3037, 3079, 3091, 3150, 3159, 3160, 3176, 3184, 3188, 3189, 3197, 3200, 3209, 3221, 3834, 3837
Zero-point energy: 9.031 eV
Entropy at 298.15 K (vibrations below 60 cm^-1 counted as 60): 609.5 J/(mol K)
Rotational constants (GHz): 0.415, 0.200, 0.161